Computed isomers of C10H9FO2 (gas phase, 298.15 K, ±0.6 kcal/mol):

isomer: ΔH relative to the lowest isomer listed (kcal/mol)
C#Cc1cc(OC)c(OC)cc1F: 68.8
O=C(/C=C/CO)c1ccc(F)cc1: 22.9
O=C(/C=C\O)Cc1ccc(F)cc1: 10.0
O=C/C=C/[C@@H](O)c1ccc(F)cc1: 26.2
O=C(/C=C/F)COc1ccccc1: 33.1
CCC(=O)C(=O)c1ccc(F)cc1: 10.1
O=C1OC[C@@H](c2ccccc2)[C@@H]1F: 4.1
O=C1OC[C@@H](F)[C@@H]1c1ccccc1: 0.0